Distorted molecules: calculated positions (Å) and forces (kJ/mol/Å, ±0.9); atoms in the order of the SMILES, hydrogens last

CCC/N=C\C=O

Energy above the relaxed shape: 1127.6 kJ/mol

Positions:
C1 -0.978 -0.431 -1.597
C2 0.459 -0.549 -1.612
C3 0.824 -0.454 -0.138
N4 0.848 1.039 0.207
C5 0.189 1.173 1.608
C6 -0.347 0.343 2.246
O7 -0.994 0.581 3.333
H8 -1.531 -1.069 -1.010
H9 -1.364 0.658 -0.961
H10 -1.460 -0.628 -2.519
H11 0.950 0.383 -2.118
H12 0.667 -1.163 -1.986
H13 2.120 -0.491 -0.268
H14 0.707 -1.286 0.339
H15 0.202 2.094 1.694
H16 -0.516 -0.949 2.091

Forces:
C1 -292.7 438.9 93.4
C2 -772.1 2848.4 1590.6
C3 768.9 623.3 -558.4
N4 -349.4 -352.8 550.8
C5 1009.5 456.8 -1589.5
C6 -994.2 -1575.7 1154.6
O7 90.1 62.7 -116.4
H8 -41.3 -210.6 187.3
H9 103.8 -266.2 -251.7
H10 -43.6 86.1 -130.3
H11 -95.2 -160.7 70.9
H12 968.7 -2709.6 -1580.5
H13 -272.6 -12.2 55.2
H14 -183.7 -397.9 388.6
H15 -14.1 815.3 202.3
H16 117.9 354.2 -67.2

O=S(=O)(O)OCOC(F)(F)F

Energy above the relaxed shape: 251.1 kJ/mol

Positions:
O1 -0.812 0.852 2.330
S2 -1.634 0.451 1.217
O3 -2.876 0.922 0.921
O4 -1.672 -1.001 0.908
O5 -0.870 1.167 -0.122
C6 0.577 0.883 0.025
O7 0.909 -0.523 -0.147
C8 1.042 -0.975 -1.272
F9 0.100 -0.778 -2.182
F10 1.465 -2.338 -1.128
F11 2.022 -0.388 -1.797
H12 -0.763 -1.467 1.108
H13 1.060 1.368 -0.941
H14 0.914 1.323 0.835

Forces:
O1 -105.5 -140.3 -70.5
S2 354.8 461.9 -91.9
O3 -412.0 99.9 64.9
O4 287.4 -402.2 51.6
O5 253.6 -250.7 192.2
C6 -195.9 -0.5 -844.0
O7 -318.7 244.3 860.2
C8 162.4 -389.8 -454.9
F9 -157.1 -130.0 54.3
F10 -179.9 193.1 -55.7
F11 463.1 157.9 -280.9
H12 -222.5 113.8 -52.0
H13 -106.7 -53.3 212.9
H14 177.2 96.0 413.8